Reaction enthalpies from bond strengths (calculated, gas phase, 298.15 K, bond dissociation enthalpies in kcal/mol, from a machine-learned potential, ±0.5 kcal/mol)

O=Cc1cscc1O + hydrogen peroxide, OO → Oc1cscc1O + formic acid, O=CO: ΔH -64.0 kcal/mol
  broken: C-C in O=Cc1cscc1O 107.6, O-O in hydrogen peroxide, OO 50.1
  formed: C-O in Oc1cscc1O 112.5, C-O in formic acid, O=CO 109.2